Heats of reaction, computed (gas phase, 298.15 K, ±0.7 kcal/mol):

reaction: heat of reaction (kcal/mol); Gibbs energy of reaction (kcal/mol)
CO (methanol) + COc1ccc(CC(C)S)cc1 ⇌ COc1ccc(CC(S)CO)cc1 + C (methane): -6.7; -4.3
COc1ccc(C(Cl)C(S)CO)cc1 + Cl (hydrogen chloride) ⇌ COc1ccc(CC(S)CO)cc1 + ClCl (chlorine): 28.3; 27.5
COc1ccc(CC(S)CO)cc1Cl + Cl (hydrogen chloride) ⇌ COc1ccc(CC(S)CO)cc1 + ClCl (chlorine): 27.4; 26.9
COc1ccc(CC(S)CO)c(Cl)c1 + Cl (hydrogen chloride) ⇌ COc1ccc(CC(S)CO)cc1 + ClCl (chlorine): 30.2; 29.4
CC[Si](C)(C)C + CP(C)CCO ⇌ CP(C)C(CO)C[Si](C)(C)C + C (methane): -3.5; -0.1
CP(C)C(C=O)C[Si](C)(C)C + [H][H] (hydrogen) ⇌ CP(C)C(CO)C[Si](C)(C)C: -15.0; -6.3
CP(C)C(CO)C[Si](C)(C)CCl + Cl (hydrogen chloride) ⇌ CP(C)C(CO)C[Si](C)(C)C + ClCl (chlorine): 25.6; 24.3
CP(C)C(CO)C(Cl)[Si](C)(C)C + Cl (hydrogen chloride) ⇌ CP(C)C(CO)C[Si](C)(C)C + ClCl (chlorine): 28.4; 27.1